# Bond dissociation enthalpy by substituent (computed, isolated molecules, 298.15 K, ±2 kJ/mol)

substituent: molecule; product; bond dissociation enthalpy (kJ/mol)
- tert-butyl: CC(C)(C)CC(O)S(C)(=O)=O; CC(C)(C)C[CH]S(C)(=O)=O + [OH]; 397
- trifluoromethyl: CS(=O)(=O)C(O)CC(F)(F)F; CS(=O)(=O)[CH]CC(F)(F)F + [OH]; 400
- 4-(trifluoromethyl)phenyl: CS(=O)(=O)C(O)Cc1ccc(C(F)(F)F)cc1; CS(=O)(=O)[CH]Cc1ccc(C(F)(F)F)cc1 + [OH]; 402
- propargyl: C#CCCC(O)S(C)(=O)=O; C#CCC[CH]S(C)(=O)=O + [OH]; 404
- H: CC(O)S(C)(=O)=O; C[CH]S(C)(=O)=O + [OH]; 406
- propynyl: CC#CCC(O)S(C)(=O)=O; CC#CC[CH]S(C)(=O)=O + [OH]; 408
- acetyl: CC(=O)CC(O)S(C)(=O)=O; CC(=O)C[CH]S(C)(=O)=O + [OH]; 409

- vinyl: C=CC(C)CCC#N; C=C[C](C)CCC#N + [H]; 355
- carboxy: CC(CCC#N)C(=O)O; C[C](CCC#N)C(=O)O + [H]; 379
- dimethylamino: CC(CCC#N)N(C)C; C[C](CCC#N)N(C)C + [H]; 386
- nitro: CC(CCC#N)[N+](=O)[O-]; C[C](CCC#N)[N+](=O)[O-] + [H]; 391
- acetamido: CC(=O)NC(C)CCC#N; C[C](CCC#N)NC(C)=O + [H]; 394
- dimethoxyphosphoryl: COP(=O)(OC)C(C)CCC#N; COP(=O)(OC)[C](C)CCC#N + [H]; 395
- phosphono: CC(CCC#N)P(=O)(O)O; C[C](CCC#N)P(=O)(O)O + [H]; 400
- benzyl: CC(CCC#N)Cc1ccccc1; C[C](CCC#N)Cc1ccccc1 + [H]; 403
- tert-butyl: CC(CCC#N)C(C)(C)C; C[C](CCC#N)C(C)(C)C + [H]; 405
- ethyl: CCC(C)CCC#N; CC[C](C)CCC#N + [H]; 406
- bromo: CC(Br)CCC#N; C[C](Br)CCC#N + [H]; 408
- acetoxy: CC(=O)OC(C)CCC#N; C[C](CCC#N)OC(C)=O + [H]; 417

- 4-fluorophenyl: COCc1cccc(Cc2ccc(F)cc2)c1; COCc1[c]ccc(Cc2ccc(F)cc2)c1 + [H]; 472
- cyclopropyl: COCc1cccc(CC2CC2)c1; COCc1[c]ccc(CC2CC2)c1 + [H]; 472
- carboxymethyl: COCc1cccc(CCC(=O)O)c1; COCc1[c]ccc(CCC(=O)O)c1 + [H]; 472
- acetyl: COCc1cccc(CC(C)=O)c1; COCc1[c]ccc(CC(C)=O)c1 + [H]; 473
- chloro: COCc1cccc(CCl)c1; COCc1[c]ccc(CCl)c1 + [H]; 473
- H: COCc1cccc(C)c1; COCc1[c]ccc(C)c1 + [H]; 473
- hydroxymethyl: COCc1cccc(CCO)c1; COCc1[c]ccc(CCO)c1 + [H]; 473
- trimethylsilyl: COCc1cccc(C[Si](C)(C)C)c1; COCc1[c]ccc(C[Si](C)(C)C)c1 + [H]; 473
- dihydroxyboryl: COCc1cccc(CB(O)O)c1; COCc1[c]ccc(CB(O)O)c1 + [H]; 473